**Reaction energies, computed (isolated molecules, 298.15 K, ±1.8 to 4 kJ/mol)**

reaction: type, heat of reaction (kJ/mol), Gibbs energy of reaction (kJ/mol), log10 K
N#Cc1cc([SiH3])no1 + ClCl (chlorine) = N#Cc1onc([SiH3])c1Cl + Cl (hydrogen chloride): chlorination of the aromatic ring, -102.9, -100.5, 17.6
N#Cc1cc([SiH3])no1 + C (methane) = C#N (hydrogen cyanide) + Cc1cc([SiH3])no1: exchange of groups with methane, 0.0, -3.0, 0.5
N#Cc1cc([SiH3])no1 + O[N+](=O)[O-] (nitric acid) = N#Cc1onc([SiH3])c1[N+](=O)[O-] + O (water): nitration of the aromatic ring with nitric acid, -91.5, -83.1, 14.6
N#Cc1cc([SiH3])no1 + O (water) = NC(=O)c1cc([SiH3])no1: addition of water to the C≡N bond, -98.7, -52.6, 9.2
C=Cc1cc(CN)on1 + C=CC=C (1,3-butadiene) = NCc1cc(C2CC=CCC2)no1: Diels-Alder reaction with 1,3-butadiene, -159.6, -98.7, 17.3
C=Cc1cc(CN)on1 + BrBr (bromine) = NCc1cc(C(Br)CBr)no1: addition of bromine to the C=C bond, -104.7, -57.4, 10.1
C=Cc1cc(CN)on1 + C (methane) = C=Cc1cc(C)on1 + CN (methylamine): exchange of groups with methane, 13.5, 5.0, -0.9
C=Cc1cc(CN)on1 + O (water) = CC(O)c1cc(CN)on1: addition of water to the C=C bond, -39.9, 6.0, -1.1
O=CC(F)CO + CN (methylamine) = CN=CC(F)CO + O (water): imine formation with methylamine, -33.7, -27.1, 4.7
O=CC(F)CO + C#N (hydrogen cyanide) = N#CC(O)C(F)CO: addition of hydrogen cyanide to the carbonyl group, -65.5, -17.3, 3.0
O=CC(F)CO = O=CC(F)C=O + [H][H] (hydrogen): loss of hydrogen from the alcohol, 96.3, 58.8, -10.3
O=CC(F)CO + CO (methanol) = COC(O)C(F)CO: addition of methanol to the carbonyl group, -60.4, -7.3, 1.3
Nc1noc(CC=NO)c1Cl + C (methane) = CC=NO + Cc1onc(N)c1Cl: exchange of groups with methane, 0.7, -9.6, 1.7
Nc1noc(CC=NO)c1Cl + [H][H] (hydrogen) = Nc1noc(CCNO)c1Cl: hydrogenation of the C=N bond, -65.7, -27.3, 4.8
Nc1noc(CC=NO)c1Cl + ClCl (chlorine) = Nc1noc(C(Cl)C=NO)c1Cl + Cl (hydrogen chloride): chlorination of a saturated carbon, -103.8, -100.8, 17.7
Nc1noc(CC=NO)c1Cl + C (methane) = C=NO + CCc1onc(N)c1Cl: exchange of groups with methane, 21.8, 13.4, -2.4
CC(=O)C(O)C=Cc1ccccc1 + [H][H] (hydrogen) = CC(=O)C(O)CCc1ccccc1: hydrogenation of the C=C bond, -117.9, -78.6, 13.8
CC(=O)C(O)C=Cc1ccccc1 + O[N+](=O)[O-] (nitric acid) = CC(=O)C(O)C=Cc1ccc([N+](=O)[O-])cc1 + O (water): nitration of the aromatic ring with nitric acid, -126.7, -120.4, 21.1
CC(=O)C(O)C=Cc1ccccc1 + ClCl (chlorine) = O=C(CCl)C(O)C=Cc1ccccc1 + Cl (hydrogen chloride): chlorination of a saturated carbon, -100.3, -95.8, 16.8
CC(=O)C(O)C=Cc1ccccc1 + Br (hydrogen bromide) = CC(=O)C(O)C(Br)Cc1ccccc1: addition of hydrogen bromide to the C=C bond, -70.3, -21.2, 3.7
C[Si](C)(C)C1C(=O)NC(=O)C1Cl + ClCl (chlorine) = C[Si](C)(C)C1(Cl)C(=O)NC(=O)C1Cl + Cl (hydrogen chloride): chlorination of a saturated carbon, -99.4, -95.4, 16.7
C[Si](C)(C)C1C(=O)NC(=O)C1Cl + ClCl (chlorine) = C[Si](C)(C)C1C(=O)NC(=O)C1(Cl)Cl + Cl (hydrogen chloride): chlorination of a saturated carbon, -98.1, -94.1, 16.5
C[Si](C)(C)C1C(=O)NC(=O)C1Cl = C[Si](C)(C)C1=CC(=O)NC1=O + Cl (hydrogen chloride): loss of hydrogen chloride, 44.7, -2.1, 0.4
C[Si](C)(C)C1C(=O)NC(=O)C1Cl + O (water) = C[Si](C)(C)C1C(=O)NC(=O)C1O + Cl (hydrogen chloride): exchange of chlorine for hydroxyl, 5.7, 8.9, -1.6
N#CCCSCC1CO1 + O (water) = NC(=O)CCSCC1CO1: addition of water to the C≡N bond, -72.8, -23.6, 4.1
N#CCCSCC1CO1 + C (methane) = CCC#N + CSCC1CO1: exchange of groups with methane, 12.1, 2.0, -0.4
N#CCCSCC1CO1 + C (methane) = CC#N (acetonitrile) + CCSCC1CO1: exchange of groups with methane, 6.0, 0.7, -0.1
N#CCCSCC1CO1 + O (water) = N#CCCSCC(O)CO: opening of the epoxide with water, -95.1, -48.4, 8.5
O=C(OCC1CC1)c1cccc(Br)c1 + ClCl (chlorine) = O=C(OCC1CC1)c1ccc(Cl)c(Br)c1 + Cl (hydrogen chloride): chlorination of the aromatic ring, -114.1, -110.8, 19.4
O=C(OCC1CC1)c1cccc(Br)c1 + ClCl (chlorine) = O=C(OCC1CC1)c1cccc(Br)c1Cl + Cl (hydrogen chloride): chlorination of the aromatic ring, -91.7, -88.7, 15.5
O=C(OCC1CC1)c1cccc(Br)c1 + O (water) = O=C(O)c1cccc(Br)c1 + OCC1CC1 (hydroxymethylcyclopropane): hydrolysis of the C(=O)-O bond, 19.1, 10.9, -1.9
O=C(OCC1CC1)c1cccc(Br)c1 + Cl (hydrogen chloride) = O=C(OCC1CC1)c1cccc(Cl)c1 + Br (hydrogen bromide): exchange of bromine for chlorine, 4.4, 4.3, -0.8